Heats of reaction (computed, gas phase, 298.15 K, from a machine-learned potential, ±0.7 kcal/mol):

reaction: type | ΔH (kcal/mol)
c1ccc2scnc2c1 + nitric acid (O[N+](=O)[O-]) → O=[N+]([O-])c1nc2ccccc2s1 + water (O): nitration of the aromatic ring with nitric acid | -23.5
c1ccc2scnc2c1 + nitric acid (O[N+](=O)[O-]) → O=[N+]([O-])c1ccc2ncsc2c1 + water (O): nitration of the aromatic ring with nitric acid | -29.8
c1ccc2scnc2c1 + chlorine (ClCl) → Clc1nc2ccccc2s1 + hydrogen chloride (Cl): chlorination of the aromatic ring | -27.6
c1ccc2scnc2c1 + chlorine (ClCl) → Clc1cccc2scnc12 + hydrogen chloride (Cl): chlorination of the aromatic ring | -27.5